# Conformers of C/C(O)=C/C(=O)CCF (calculated, isolated molecules, atoms numbered as in the SMILES, hydrogens last, ±0.1 kcal/mol)

{"conformer": "1", "shape": "C1-C2-O3-H13 180°; C2-C4-C5-O6 0°; C4-C5-C7-C8 180°; C5-C7-C8-F9 -180°; hydrogen bond O3-H···O6 1.66 Å", "delta_e_kcal_per_mol": 0.00}
{"conformer": "2", "shape": "C1-C2-O3-H13 180°; C2-C4-C5-O6 0°; C4-C5-C7-C8 -137°; C5-C7-C8-F9 70°; hydrogen bond O3-H···O6 1.64 Å", "delta_e_kcal_per_mol": 0.09}